**Conformers (computed, isolated molecules, atoms numbered as in the SMILES, hydrogens last, machine-learned potential, ±0.004 eV)**

C=CCc1ncccc1CF

{"conformer": "1", "shape": "C1-C2-C3-C4 -122°; C2-C3-C4-N5 -93°; C8-C9-C10-F11 0°", "relative_energy_ev": 0.000}
{"conformer": "2", "shape": "C1-C2-C3-C4 3°; C2-C3-C4-N5 -96°; C8-C9-C10-F11 3°", "relative_energy_ev": 0.013}
{"conformer": "3", "shape": "C1-C2-C3-C4 -114°; C2-C3-C4-N5 85°; C8-C9-C10-F11 -115°", "relative_energy_ev": 0.041}
{"conformer": "4", "shape": "C1-C2-C3-C4 -127°; C2-C3-C4-N5 -8°; C8-C9-C10-F11 -3°", "relative_energy_ev": 0.068}
{"conformer": "5", "shape": "C1-C2-C3-C4 -128°; C2-C3-C4-N5 12°; C8-C9-C10-F11 115°", "relative_energy_ev": 0.079}

C=CCc1ncccc1F

{"conformer": "1", "shape": "C1-C2-C3-C4 -118°; C2-C3-C4-N5 -90°", "relative_energy_ev": 0.000}
{"conformer": "2", "shape": "C1-C2-C3-C4 6°; C2-C3-C4-N5 -95°", "relative_energy_ev": 0.017}

C=CCc1ncccc1OC(F)(F)F

{"conformer": "1", "shape": "C1-C2-C3-C4 116°; C2-C3-C4-N5 89°; C8-C9-O10-C11 78°; C9-O10-C11-F12 56°", "relative_energy_ev": 0.000}
{"conformer": "2", "shape": "C1-C2-C3-C4 -5°; C2-C3-C4-N5 97°; C8-C9-O10-C11 77°; C9-O10-C11-F12 175°", "relative_energy_ev": 0.018}
{"conformer": "3", "shape": "C1-C2-C3-C4 5°; C2-C3-C4-N5 -102°; C8-C9-O10-C11 40°; C9-O10-C11-F12 165°", "relative_energy_ev": 0.023}

C=CCc1ncccc1[SiH3]

{"conformer": "1", "shape": "C1-C2-C3-C4 -123°; C2-C3-C4-N5 -101°", "relative_energy_ev": 0.000}
{"conformer": "2", "shape": "C1-C2-C3-C4 -115°; C2-C3-C4-N5 87°", "relative_energy_ev": 0.020}
{"conformer": "3", "shape": "C1-C2-C3-C4 6°; C2-C3-C4-N5 -104°", "relative_energy_ev": 0.021}
{"conformer": "4", "shape": "C1-C2-C3-C4 -127°; C2-C3-C4-N5 -8°", "relative_energy_ev": 0.046}

C=Cc1cccnc1-c1ccc(OC)cc1

{"conformer": "1", "shape": "C1-C2-C3-C4 -32°; N7-C8-C9-C10 138°; C11-C12-O13-C14 0°", "relative_energy_ev": 0.000}
{"conformer": "2", "shape": "C1-C2-C3-C4 32°; N7-C8-C9-C10 -137°; C11-C12-O13-C14 180°", "relative_energy_ev": 0.000}
{"conformer": "3", "shape": "C1-C2-C3-C4 -144°; N7-C8-C9-C10 45°; C11-C12-O13-C14 180°", "relative_energy_ev": 0.110}
{"conformer": "4", "shape": "C1-C2-C3-C4 21°; N7-C8-C9-C10 -88°; C11-C12-O13-C14 179°", "relative_energy_ev": 0.111}

C=Cc1cccnc1C(=C)C

{"conformer": "1", "shape": "C1-C2-C3-C4 -33°; N7-C8-C9-C10 136°", "relative_energy_ev": 0.000}
{"conformer": "2", "shape": "C1-C2-C3-C4 -23°; N7-C8-C9-C10 -92°", "relative_energy_ev": 0.081}